**Calculated vibrations (gas phase, harmonic)**

CS(=O)(=O)CC(=O)/N=C\c1ccco1, C8H9NO4S:

Frequencies (harmonic, cm-1): 22, 49, 73, 92, 116, 139, 176, 199, 220, 256, 298, 304, 352, 430, 466, 486, 533, 601, 611, 637, 693, 724, 767, 776, 816, 859, 887, 901, 913, 915, 964, 978, 986, 994, 1059, 1110, 1120, 1174, 1182, 1193, 1238, 1296, 1314, 1352, 1376, 1402, 1424, 1452, 1455, 1473, 1510, 1613, 1703, 1757, 3064, 3070, 3129, 3141, 3167, 3193, 3256, 3270, 3291
Zero-point energy: 4.588 eV
Entropy at 298.15 K (vibrations below 60 cm^-1 counted as 60): 484.8 J/(mol K)
Rotational constants (GHz): 1.231, 0.371, 0.326

C#Cc1cccc(/C=C/CCc2ccccc2)c1, C18H16:

Frequencies (harmonic, cm-1): 11, 19, 30, 70, 74, 101, 128, 138, 182, 236, 286, 317, 360, 362, 398, 411, 421, 470, 479, 502, 537, 569, 605, 620, 629, 629, 660, 701, 711, 736, 764, 778, 798, 842, 857, 890, 913, 917, 928, 944, 969, 985, 988, 996, 1003, 1013, 1019, 1026, 1050, 1065, 1107, 1114, 1171, 1172, 1184, 1188, 1199, 1219, 1235, 1259, 1297, 1318, 1331, 1340, 1344, 1361, 1369, 1374, 1460, 1487, 1489, 1495, 1514, 1533, 1621, 1632, 1647, 1654, 1706, 2164, 3035, 3040, 3082, 3091, 3135, 3142, 3164, 3174, 3177, 3184, 3194, 3194, 3195, 3205, 3210, 3462
Zero-point energy: 7.613 eV
Entropy at 298.15 K (vibrations below 60 cm^-1 counted as 60): 535.6 J/(mol K)
Rotational constants (GHz): 0.787, 0.212, 0.187

O[C@@H]([C@@H]1CCC[C@@H]2CCCC[C@@H]21)[C@]1(Cc2ccco2)COCO1, C19H28O4:

Frequencies (harmonic, cm-1): 19, 35, 46, 63, 74, 94, 114, 127, 142, 174, 185, 193, 228, 255, 278, 284, 299, 310, 331, 338, 366, 371, 374, 440, 451, 484, 489, 516, 561, 606, 611, 617, 643, 660, 710, 736, 745, 769, 788, 809, 815, 826, 837, 861, 867, 874, 879, 883, 901, 907, 939, 947, 957, 973, 988, 994, 1007, 1020, 1026, 1040, 1054, 1062, 1065, 1066, 1100, 1104, 1110, 1116, 1120, 1141, 1145, 1156, 1173, 1179, 1182, 1184, 1195, 1225, 1232, 1241, 1245, 1259, 1266, 1278, 1289, 1294, 1297, 1314, 1322, 1326, 1339, 1346, 1356, 1367, 1368, 1375, 1376, 1382, 1388, 1389, 1397, 1410, 1417, 1418, 1426, 1429, 1440, 1473, 1484, 1488, 1495, 1496, 1500, 1508, 1513, 1519, 1547, 1551, 1642, 2969, 2975, 2981, 2990, 2998, 3009, 3014, 3016, 3026, 3032, 3043, 3050, 3060, 3060, 3062, 3070, 3072, 3077, 3079, 3090, 3109, 3118, 3125, 3136, 3257, 3268, 3292, 3791
Zero-point energy: 12.288 eV
Entropy at 298.15 K (vibrations below 60 cm^-1 counted as 60): 612.4 J/(mol K)
Rotational constants (GHz): 0.568, 0.138, 0.127

CC(=O)NC/N=C/N, C4H9N3O:

Frequencies (harmonic, cm-1): 14, 67, 77, 130, 223, 255, 348, 388, 421, 464, 504, 580, 609, 624, 681, 865, 979, 1004, 1020, 1059, 1102, 1127, 1175, 1272, 1308, 1312, 1401, 1407, 1422, 1481, 1493, 1499, 1546, 1634, 1729, 1750, 3041, 3059, 3090, 3112, 3145, 3149, 3589, 3654, 3716
Zero-point energy: 3.876 eV
Entropy at 298.15 K (vibrations below 60 cm^-1 counted as 60): 397.6 J/(mol K)
Rotational constants (GHz): 3.933, 1.156, 1.021

CC(=O)NC/N=C\N, C4H9N3O:

Frequencies (harmonic, cm-1): 49, 52, 112, 183, 229, 308, 354, 384, 457, 502, 571, 636, 655, 686, 721, 893, 971, 1003, 1014, 1062, 1092, 1102, 1158, 1287, 1305, 1312, 1396, 1411, 1425, 1481, 1494, 1518, 1566, 1659, 1711, 1734, 3048, 3060, 3112, 3143, 3147, 3149, 3432, 3653, 3701
Zero-point energy: 3.902 eV
Entropy at 298.15 K (vibrations below 60 cm^-1 counted as 60): 387.2 J/(mol K)
Rotational constants (GHz): 3.660, 1.416, 1.171